Calculated reaction enthalpies from bond strengths (gas phase, 298.15 K, bond dissociation enthalpies in kcal/mol, ±0.5 kcal/mol)

OCCCOB(O)O + water (O) -> hydrogen peroxide (OO) + CCCOB(O)O; broken O-C in OCCCOB(O)O 94.9, O-H in water (O) 118.6; formed O-O in hydrogen peroxide (OO) 50.1, C-H in CCCOB(O)O 101.6; ΔH 213.5 - 151.7 = 61.8 kcal/mol

C#CCSCC=C + water (O) -> allyl alcohol (C=CCO) + C#CCS; broken C-S in C#CCSCC=C 62.4, O-H in water (O) 118.6; formed C-O in allyl alcohol (C=CCO) 79.2, S-H in C#CCS 87.6; ΔH 181.0 - 166.8 = 14.2 kcal/mol